Conformers (calculated, isolated molecules, atoms numbered as in the SMILES, hydrogens last, from a machine-learned potential, ±0.004 eV)

**C=C[C@H]1C[C@@H]1C(C)=O**

conformer	shape	relative energy (eV)
1	C1-C2-C3-C4 19°; C4-C5-C6-C7 149°	0.000
2	C1-C2-C3-C4 -86°; C4-C5-C6-C7 148°	0.017
3	C1-C2-C3-C4 -28°; C4-C5-C6-C7 152°	0.025

**C=C[C@H]1C[C@@H]1C(C)C**

conformer	shape	relative energy (eV)
1	C1-C2-C3-C4 16°; C4-C5-C6-C7 83°	0.000
2	C1-C2-C3-C4 -89°; C4-C5-C6-C7 -154°	0.007
3	C1-C2-C3-C4 -32°; C4-C5-C6-C7 82°	0.019
4	C1-C2-C3-C4 16°; C4-C5-C6-C7 -38°	0.070
5	C1-C2-C3-C4 -92°; C4-C5-C6-C7 -160°	0.075

**C=C[C@H]1C[C@H]1C(F)(F)F**

conformer	shape	relative energy (eV)
1	C1-C2-C3-C4 148°; C4-C5-C6-F7 147°	0.000
2	C1-C2-C3-C4 29°; C4-C5-C6-F7 145°	0.052

**C=C[C@H]1C[C@@H]1C(F)(F)F**

conformer	shape	relative energy (eV)
1	C1-C2-C3-C4 20°; C4-C5-C6-F7 87°	0.000
2	C1-C2-C3-C4 -93°; C4-C5-C6-F7 84°	0.007
3	C1-C2-C3-C4 -35°; C4-C5-C6-F7 -35°	0.035

**C=C[C@H]1C[C@H]1C=C**

conformer	shape	relative energy (eV)
1	C1-C2-C3-C4 149°; C4-C5-C6-C7 -148°	0.000
2	C1-C2-C3-C4 23°; C4-C5-C6-C7 -143°	0.016

**C=C[C@H]1C[C@@H]1C=C**

conformer	shape	relative energy (eV)
1	C1-C2-C3-C4 16°; C4-C5-C6-C7 14°	0.000
2	C1-C2-C3-C4 17°; C4-C5-C6-C7 -89°	0.014
3	C1-C2-C3-C4 -92°; C4-C5-C6-C7 -92°	0.023